Relaxed molecules, computed positions (Å). Atoms in no particular order

| atom | x (Å) | y (Å) | z (Å) |
| --- | --- | --- | --- |
| H1 | 2.030 | 2.089 | -3.293 |
| H2 | -2.437 | -0.051 | -0.425 |
| C3 | -0.274 | -1.098 | 0.589 |
| C4 | -1.007 | 0.804 | -1.759 |
| C5 | 0.960 | -0.759 | 3.061 |
| C6 | 1.010 | 2.126 | -2.921 |
| H7 | -1.071 | 0.888 | 0.906 |
| O8 | -0.836 | -1.367 | -0.632 |
| S9 | 0.663 | 0.501 | -2.231 |
| H10 | 1.438 | -0.627 | 4.020 |
| C11 | 0.158 | 0.241 | 2.535 |
| H12 | 1.772 | -2.722 | 2.733 |
| C13 | 1.147 | -1.935 | 2.336 |
| H14 | 0.321 | 2.345 | -3.729 |
| C15 | -0.464 | 0.085 | 1.297 |
| C16 | -1.714 | -0.404 | -1.160 |
| O17 | -1.579 | 1.854 | -1.927 |
| H18 | 0.921 | 2.885 | -2.149 |
| H19 | -2.251 | -0.897 | -1.969 |
| H20 | 0.010 | 1.161 | 3.082 |
| H21 | 0.667 | -3.012 | 0.531 |
| C22 | 0.535 | -2.107 | 1.106 |

Bonds of each atom but hydrogen, with their lengths:
C3: O8 1.371, C15 1.392, C22 1.393
C4: S9 1.762, C16 1.522, O17 1.207
C5: H10 1.080, C11 1.386, C13 1.394
C6: H1 1.086, S9 1.799, H14 1.084, H18 1.086
O8: C3 1.371, C16 1.406
S9: C4 1.762, C6 1.799
C11: C5 1.386, C15 1.394, H20 1.081
C13: C5 1.394, H12 1.081, C22 1.385
C15: C3 1.392, H7 1.080, C11 1.394
C16: H2 1.090, C4 1.522, O8 1.406, H19 1.089
O17: C4 1.207
C22: C3 1.393, C13 1.385, H21 1.080

Double bond: C4=O17
Aromatic bonds: C3:C15, C3:C22, C5:C11, C5:C13, C11:C15, C13:C22

SMILES: CSC(=O)COc1ccccc1

Atoms in the order of the SMILES: C6, S9, C4, O17, C16, O8, C3, C15, C11, C5, C13, C22


| atom | x (Å) | y (Å) | z (Å) |
| --- | --- | --- | --- |
| S1 | -0.985 | -1.688 | -0.949 |
| O2 | -0.520 | 1.774 | 0.257 |
| H3 | 0.156 | 3.113 | -1.811 |
| O4 | -1.569 | -0.473 | 1.405 |
| C5 | -0.409 | -2.443 | 1.580 |
| H6 | -1.469 | 0.441 | 1.092 |
| H7 | -2.078 | -2.368 | -0.583 |
| C8 | 0.731 | 2.197 | -1.753 |
| H9 | 0.555 | 1.585 | -2.635 |
| N10 | -0.243 | -3.402 | 2.205 |
| H11 | 0.884 | 0.107 | 1.634 |
| C12 | 0.322 | 1.430 | -0.538 |
| O13 | 1.014 | 0.282 | -0.431 |
| C14 | -0.574 | -1.216 | 0.782 |
| C15 | 0.798 | -0.508 | 0.741 |
| H16 | 1.590 | -1.249 | 0.713 |
| H17 | 1.795 | 2.416 | -1.708 |

Bonds of each atom but hydrogen, with their lengths:
S1: H7 1.338, C14 1.841
O2: C12 1.208
O4: H6 0.971, C14 1.389
C5: N10 1.157, C14 1.473
C8: H3 1.083, H9 1.088, C12 1.494, H17 1.087
N10: C5 1.157
C12: O2 1.208, C8 1.494, O13 1.345
O13: C12 1.345, C15 1.430
C14: S1 1.841, O4 1.389, C5 1.473, C15 1.544
C15: H11 1.088, O13 1.430, C14 1.544, H16 1.085

Double bond: O2=C12
Triple bond: C5#N10

SMILES: CC(=O)OC[C@@](O)(S)C#N

Atoms in the order of the SMILES: C8, C12, O2, O13, C15, C14, O4, S1, C5, N10


| atom | x (Å) | y (Å) | z (Å) |
| --- | --- | --- | --- |
| H1 | -1.877 | 1.472 | -6.436 |
| C2 | -0.266 | -0.619 | 3.433 |
| H3 | 1.990 | 0.388 | 0.477 |
| C4 | -0.582 | -0.234 | -0.282 |
| H5 | -0.349 | -0.430 | -5.775 |
| C6 | -1.709 | 1.252 | -5.389 |
| H7 | 1.092 | 0.289 | -1.491 |
| C8 | 1.860 | 0.071 | 2.583 |
| C9 | -0.786 | -0.592 | 2.145 |
| H10 | -0.906 | -0.895 | 4.262 |
| N11 | -0.064 | 0.220 | -3.808 |
| H12 | 2.485 | 0.326 | 5.164 |
| C13 | 0.010 | -0.236 | 1.053 |
| H14 | -1.834 | 2.073 | -4.694 |
| H15 | 2.896 | 0.337 | 2.748 |
| H16 | 1.990 | -1.357 | 5.291 |
| H17 | -1.637 | -0.488 | -0.325 |
| C18 | 1.066 | -0.292 | 3.673 |
| C19 | 1.639 | -0.350 | 5.061 |
| H20 | 0.892 | -0.083 | 5.806 |
| H21 | -1.730 | -0.269 | -2.685 |
| C22 | -0.828 | 0.156 | -5.000 |
| C23 | 1.347 | 0.099 | 1.296 |
| H24 | -1.824 | -0.849 | 1.979 |
| C25 | -0.667 | -0.017 | -2.706 |
| O26 | -2.245 | -0.002 | -4.939 |
| C27 | 0.042 | 0.034 | -1.443 |

Bonds of each atom but hydrogen, with their lengths:
C2: C9 1.389, H10 1.083, C18 1.392
C4: C13 1.460, H17 1.086, C27 1.345
C6: H1 1.083, H14 1.083, C22 1.459, O26 1.436
C8: H15 1.082, C18 1.397, C23 1.386
C9: C2 1.389, C13 1.397, H24 1.082
N11: C22 1.417, C25 1.278
C13: C4 1.460, C9 1.397, C23 1.400
C18: C2 1.392, C8 1.397, C19 1.503
C19: H12 1.088, H16 1.091, C18 1.503, H20 1.088
C22: H5 1.083, C6 1.459, N11 1.417, O26 1.427
C23: H3 1.081, C8 1.386, C13 1.400
C25: N11 1.278, H21 1.093, C27 1.449
O26: C6 1.436, C22 1.427
C27: C4 1.345, H7 1.082, C25 1.449

Double bonds: C4=C27, N11=C25
Aromatic bonds: C2:C9, C2:C18, C8:C18, C8:C23, C9:C13, C13:C23

C4=C27 E: C13 and C25 on opposite sides
C25=N11 E: C27 and C22 on opposite sides

SMILES: Cc1ccc(/C=C/C=N/[C@@H]2CO2)cc1

Atoms in the order of the SMILES: C19, C18, C2, C9, C13, C4, C27, C25, N11, C22, C6, O26, C23, C8


| atom | x (Å) | y (Å) | z (Å) |
| --- | --- | --- | --- |
| H1 | -0.778 | -0.527 | 1.232 |
| H2 | 0.409 | -1.673 | -1.026 |
| O3 | 0.080 | 1.940 | 2.088 |
| C4 | 1.273 | -1.274 | 0.950 |
| O5 | -1.986 | -0.879 | -0.781 |
| H6 | -0.844 | 1.942 | -0.651 |
| O7 | -2.552 | 0.723 | -2.233 |
| H8 | 2.241 | -0.968 | 1.338 |
| H9 | 1.020 | -2.257 | 1.333 |
| N10 | 0.442 | 0.785 | 2.270 |
| H11 | -3.322 | 0.143 | -2.296 |
| H12 | 1.389 | 1.090 | -0.153 |
| C13 | -1.727 | 0.163 | -1.330 |
| C14 | -0.506 | 1.010 | -1.110 |
| C15 | 0.241 | -0.163 | 1.142 |
| C16 | 1.154 | -1.023 | -0.574 |
| H17 | -0.110 | 1.282 | -2.090 |
| H18 | 2.072 | -1.047 | -1.153 |
| O19 | 0.934 | 0.353 | 3.299 |
| C20 | 0.569 | 0.377 | -0.255 |

Bonds of each atom but hydrogen, with their lengths:
O3: N10 1.224
C4: H8 1.087, H9 1.085, C15 1.528, C16 1.549
O5: C13 1.206
O7: H11 0.966, C13 1.345
N10: O3 1.224, C15 1.487, O19 1.220
C13: O5 1.206, O7 1.345, C14 1.502
C14: H6 1.092, C13 1.502, H17 1.091, C20 1.512
C15: H1 1.086, C4 1.528, N10 1.487, C20 1.533
C16: H2 1.087, C4 1.549, H18 1.086, C20 1.550
O19: N10 1.220
C20: H12 1.091, C14 1.512, C15 1.533, C16 1.550

Double bonds: O3=N10, O5=C13

SMILES: O=C(O)C[C@@H]1CC[C@H]1[N+](=O)[O-]

Atoms in the order of the SMILES: O5, C13, O7, C14, C20, C16, C4, C15, N10, O3, O19


| atom | x (Å) | y (Å) | z (Å) |
| --- | --- | --- | --- |
| C1 | 0.892 | 0.160 | -0.601 |
| H2 | -1.668 | 2.364 | -1.239 |
| C3 | -1.089 | -0.194 | -2.016 |
| H4 | -0.004 | -1.804 | 3.377 |
| C5 | -0.539 | 0.574 | -0.827 |
| H6 | 0.108 | -0.204 | 2.579 |
| O7 | -1.046 | -1.897 | 0.668 |
| H8 | -1.126 | -1.285 | -1.883 |
| H9 | -0.031 | 2.370 | -1.918 |
| C10 | 1.353 | -0.838 | 0.154 |
| H11 | 1.630 | 0.742 | -1.145 |
| F12 | -0.169 | 2.732 | 0.057 |
| H13 | -1.145 | 0.284 | 0.030 |
| S14 | 0.379 | -2.018 | 1.064 |
| H15 | 1.595 | -1.145 | 2.930 |
| O16 | -1.458 | 0.341 | -3.034 |
| H17 | 2.415 | -1.042 | 0.213 |
| C18 | -0.638 | 2.063 | -1.068 |
| C19 | 0.542 | -1.198 | 2.658 |

Bonds of each atom but hydrogen, with their lengths:
C1: C5 1.507, C10 1.334, H11 1.086
C3: C5 1.519, H8 1.100, O16 1.208
C5: C1 1.507, C3 1.519, H13 1.089, C18 1.512
O7: S14 1.484
C10: C1 1.334, S14 1.780, H17 1.083
F12: C18 1.390
S14: O7 1.484, C10 1.780, C19 1.800
O16: C3 1.208
C18: H2 1.087, C5 1.512, H9 1.089, F12 1.390
C19: H4 1.087, H6 1.087, S14 1.800, H15 1.089

Double bonds: C1=C10, C3=O16, O7=S14

C5 [C@H]: H13, C3, C18 anticlockwise seen from C1
C10=C1 Z: S14 and C5 on the same side

SMILES: C[S@@](=O)/C=C\[C@H](C=O)CF

Atoms in the order of the SMILES: C19, S14, O7, C10, C1, C5, C3, O16, C18, F12


| atom | x (Å) | y (Å) | z (Å) |
| --- | --- | --- | --- |
| O1 | -0.558 | 2.072 | -0.815 |
| C2 | 0.938 | -2.634 | -1.598 |
| C3 | -2.147 | 2.254 | 1.556 |
| C4 | 2.932 | -3.655 | -2.409 |
| H5 | -2.616 | 0.379 | 0.568 |
| C6 | -1.742 | 0.924 | 0.937 |
| C7 | -3.293 | 2.040 | 2.539 |
| H8 | 3.498 | -0.412 | -1.734 |
| H9 | -1.259 | 3.871 | 2.688 |
| H10 | -2.985 | 1.376 | 3.349 |
| H11 | -2.487 | 2.907 | 0.751 |
| C12 | 1.592 | -3.761 | -2.068 |
| C13 | 0.947 | -0.219 | -0.988 |
| H14 | 1.088 | -4.711 | -2.172 |
| C15 | 3.639 | -2.473 | -2.300 |
| C16 | 2.970 | -1.351 | -1.828 |
| H17 | -0.150 | 3.109 | 1.550 |
| H18 | -4.159 | 1.595 | 2.050 |
| H19 | 1.549 | 0.693 | -0.924 |
| C20 | -0.802 | 1.040 | -0.234 |
| C21 | -0.964 | 2.919 | 2.248 |
| H22 | -3.602 | 2.985 | 2.984 |
| N23 | -0.282 | -0.214 | -0.647 |
| H24 | -0.105 | -2.676 | -1.319 |
| H25 | 4.682 | -2.442 | -2.579 |
| H26 | -0.589 | 2.283 | 3.054 |
| H27 | -1.281 | 0.267 | 1.680 |
| F28 | 3.565 | -4.746 | -2.862 |
| C29 | 1.622 | -1.421 | -1.476 |

Bonds of each atom but hydrogen, with their lengths:
O1: C20 1.209
C2: C12 1.385, H24 1.080, C29 1.398
C3: C6 1.522, C7 1.525, H11 1.091, C21 1.523
C4: C12 1.387, C15 1.382, F28 1.340
C6: C3 1.522, H5 1.094, C20 1.506, H27 1.094
C7: C3 1.525, H10 1.092, H18 1.090, H22 1.089
C12: C2 1.385, C4 1.387, H14 1.080
C13: H19 1.095, N23 1.275, C29 1.462
C15: C4 1.382, C16 1.389, H25 1.080
C16: H8 1.081, C15 1.389, C29 1.395
C20: O1 1.209, C6 1.506, N23 1.419
C21: C3 1.523, H9 1.089, H17 1.089, H26 1.093
N23: C13 1.275, C20 1.419
F28: C4 1.340
C29: C2 1.398, C13 1.462, C16 1.395

Double bonds: O1=C20, C13=N23
Aromatic bonds: C2:C12, C2:C29, C4:C12, C4:C15, C15:C16, C16:C29

N23=C13 E: C20 and C29 on opposite sides

SMILES: CC(C)CC(=O)/N=C/c1ccc(F)cc1

Atoms in the order of the SMILES: C21, C3, C7, C6, C20, O1, N23, C13, C29, C2, C12, C4, F28, C15, C16